Tautomeric equilibria (computed, gas phase, 298.15 K, machine-learned potential, ±0.6 kcal/mol)

tautomer A,tautomer B,ΔH (A to B) (kcal/mol),ΔG (A to B) (kcal/mol),B at equilibrium (%)
C=Cc1cccc(NCC(=N)O)c1,C=Cc1cccc(NCC(N)=O)c1,-12.4,-12.4,>99
C=Cc1cccc(NC=C(N)O)c1,C=Cc1cccc(NCC(N)=O)c1,-20.9,-20.8,>99
C=Cc1cccc(N=CC(N)O)c1,C=Cc1cccc(NCC(N)=O)c1,-22.0,-21.8,>99
C=Cc1cccc(NCNC(=C)O)c1,C=Cc1cccc(NCNC(C)=O)c1,-26.6,-27.2,>99
C=Cc1cccc(NCN=C(C)O)c1,C=Cc1cccc(NCNC(C)=O)c1,-13.0,-14.0,>99
CC(O)C=Nc1cccc(-c2ccccc2)c1,CC(=O)CNc1cccc(-c2ccccc2)c1,-8.0,-8.7,>99
C=C(O)CNc1cccc(-c2ccccc2)c1,CC(=O)CNc1cccc(-c2ccccc2)c1,-11.3,-12.5,>99
CC(O)=CNc1cccc(-c2ccccc2)c1,CC(=O)CNc1cccc(-c2ccccc2)c1,-7.1,-7.7,>99
C=C(O)CNc1cccc(Br)c1,CC(=O)CNc1cccc(Br)c1,-12.3,-13.5,>99
CC(O)=CNc1cccc(Br)c1,CC(=O)CNc1cccc(Br)c1,-7.5,-8.3,>99
CC(O)C=Nc1cccc(Br)c1,CC(=O)CNc1cccc(Br)c1,-8.7,-9.4,>99